Computed conformers (gas phase, atoms numbered as in the SMILES, hydrogens last, machine-learned potential, ±0.1 kcal/mol)

NC(=O)Cc1cccc(Cc2ccccc2)c1:

conformer,shape,energy above the lowest (kcal/mol)
1,H18-N1-C2-O3 -2°; N1-C2-C4-C5 -23°; C2-C4-C5-C6 -91°; C8-C9-C10-C11 120°; C9-C10-C11-C12 -64°,0.00
2,H18-N1-C2-O3 -178°; N1-C2-C4-C5 14°; C2-C4-C5-C6 97°; C8-C9-C10-C11 -119°; C9-C10-C11-C12 65°,0.01
3,H18-N1-C2-O3 -180°; N1-C2-C4-C5 13°; C2-C4-C5-C6 93°; C8-C9-C10-C11 -107°; C9-C10-C11-C12 76°,0.15
4,H18-N1-C2-O3 -2°; N1-C2-C4-C5 7°; C2-C4-C5-C6 -92°; C8-C9-C10-C11 58°; C9-C10-C11-C12 71°,0.42
5,H18-N1-C2-O3 -178°; N1-C2-C4-C5 -6°; C2-C4-C5-C6 -87°; C8-C9-C10-C11 -118°; C9-C10-C11-C12 -122°,0.49

NCCNC(=O)NC[N+](=O)[O-]:

conformer,shape,energy above the lowest (kcal/mol)
1,H12-N1-C2-C3 -81°; N1-C2-C3-N4 63°; C2-C3-N4-C5 -94°; C3-N4-C5-O6 -167°; N4-C5-N7-C8 166°; hydrogen bond N7-H···N1 2.04 Å,0.00
2,H12-N1-C2-C3 -77°; N1-C2-C3-N4 -57°; C2-C3-N4-C5 -102°; C3-N4-C5-O6 -12°; N4-C5-N7-C8 167°,2.16
3,H12-N1-C2-C3 154°; N1-C2-C3-N4 50°; C2-C3-N4-C5 70°; C3-N4-C5-O6 16°; N4-C5-N7-C8 157°,2.46
4,H12-N1-C2-C3 51°; N1-C2-C3-N4 59°; C2-C3-N4-C5 -96°; C3-N4-C5-O6 -1°; N4-C5-N7-C8 168°,3.90